**Conformers, computed (gas phase, atoms numbered as in the SMILES, hydrogens last, ±0.4 kJ/mol)**

**CC(=O)NCNC(=O)c1cccc(C(C)=O)c1**

conformer	shape	ΔE (kJ/mol)
1	C1-C2-N4-C5 -173°; C2-N4-C5-N6 70°; N4-C5-N6-C7 68°; C5-N6-C7-O8 6°; N6-C7-C9-C10 162°	0.0
2	C1-C2-N4-C5 -175°; C2-N4-C5-N6 67°; N4-C5-N6-C7 72°; C5-N6-C7-O8 8°; N6-C7-C9-C10 166°	0.6
3	C1-C2-N4-C5 -173°; C2-N4-C5-N6 63°; N4-C5-N6-C7 74°; C5-N6-C7-O8 12°; N6-C7-C9-C10 26°	0.7
4	C1-C2-N4-C5 -175°; C2-N4-C5-N6 66°; N4-C5-N6-C7 72°; C5-N6-C7-O8 12°; N6-C7-C9-C10 22°	0.8
5	C1-C2-N4-C5 -174°; C2-N4-C5-N6 63°; N4-C5-N6-C7 74°; C5-N6-C7-O8 13°; N6-C7-C9-C10 32°	5.7

**CC[C@@H]1CCC[C@@H](OC(C)=O)C1**

conformer	shape	ΔE (kJ/mol)
1	C1-C2-C3-C4 -174°; C6-C7-O8-C9 -157°; C7-O8-C9-C10 -179°; C2 on C3 equatorial; O8 on C7 axial	0.0
2	C1-C2-C3-C4 -175°; C6-C7-O8-C9 -82°; C7-O8-C9-C10 180°; C2 on C3 equatorial; O8 on C7 axial	0.3
3	C1-C2-C3-C4 62°; C6-C7-O8-C9 -157°; C7-O8-C9-C10 -179°; C2 on C3 equatorial; O8 on C7 axial	3.6
4	C1-C2-C3-C4 -175°; C6-C7-O8-C9 -82°; C7-O8-C9-C10 179°; C2 on C3 axial; O8 on C7 equatorial	5.3
5	C1-C2-C3-C4 -63°; C6-C7-O8-C9 -83°; C7-O8-C9-C10 179°; C2 on C3 axial; O8 on C7 equatorial	5.3

**CC[C@@H]1CCC[C@H](OC(C)=O)C1**

conformer	shape	ΔE (kJ/mol)
1	C1-C2-C3-C4 -174°; C6-C7-O8-C9 156°; C7-O8-C9-C10 179°; C2 on C3 equatorial; O8 on C7 equatorial	0.0
2	C1-C2-C3-C4 -62°; C6-C7-O8-C9 157°; C7-O8-C9-C10 179°; C2 on C3 equatorial; O8 on C7 equatorial	0.2
3	C1-C2-C3-C4 -174°; C6-C7-O8-C9 82°; C7-O8-C9-C10 -179°; C2 on C3 equatorial; O8 on C7 equatorial	0.2
4	C1-C2-C3-C4 -63°; C6-C7-O8-C9 82°; C7-O8-C9-C10 -179°; C2 on C3 equatorial; O8 on C7 equatorial	0.3
5	C1-C2-C3-C4 63°; C6-C7-O8-C9 82°; C7-O8-C9-C10 -179°; C2 on C3 equatorial; O8 on C7 equatorial	3.5